Conformers, calculated (isolated molecules, atoms numbered as in the SMILES, hydrogens last, machine-learned potential, ±0.4 kJ/mol)

**COC(=O)[C@H]1CCCC[C@H]1CSc1nnc(NO)n1C(C)(C)C**

conformer,shape,relative energy (kJ/mol)
1,C1-O2-C3-O4 3°; O2-C3-C5-C6 -91°; C9-C10-C11-S12 -176°; C10-C11-S12-C13 -98°; C11-S12-C13-N14 -36°; C3 on C5 axial; C11 on C10 equatorial; hydrogen bond O18-H···N15 1.93 Å,0.0
2,C1-O2-C3-O4 0°; O2-C3-C5-C6 123°; C9-C10-C11-S12 -70°; C10-C11-S12-C13 -77°; C11-S12-C13-N14 -3°; C3 on C5 axial; C11 on C10 equatorial,3.9
3,C1-O2-C3-O4 0°; O2-C3-C5-C6 134°; C9-C10-C11-S12 -173°; C10-C11-S12-C13 73°; C11-S12-C13-N14 14°; C3 on C5 axial; C11 on C10 equatorial; hydrogen bond O18-H···N15 1.92 Å,6.5
4,C1-O2-C3-O4 -1°; O2-C3-C5-C6 37°; C9-C10-C11-S12 -73°; C10-C11-S12-C13 103°; C11-S12-C13-N14 7°; C3 on C5 equatorial; C11 on C10 axial; hydrogen bond O18-H···N15 1.92 Å,12.7
5,C1-O2-C3-O4 -6°; O2-C3-C5-C6 160°; C9-C10-C11-S12 -72°; C10-C11-S12-C13 -71°; C11-S12-C13-N14 -20°,19.2

**COC(=O)[C@H]1CCCC[C@@H]1CSc1nnc(NO)n1C(C)(C)C**

conformer,shape,relative energy (kJ/mol)
1,C1-O2-C3-O4 1°; O2-C3-C5-C6 -170°; C9-C10-C11-S12 67°; C10-C11-S12-C13 74°; C11-S12-C13-N14 16°; C3 on C5 axial; C11 on C10 axial,0.0
2,C1-O2-C3-O4 0°; O2-C3-C5-C6 49°; C9-C10-C11-S12 67°; C10-C11-S12-C13 -99°; C11-S12-C13-N14 -22°; C3 on C5 axial; C11 on C10 axial,0.2
3,C1-O2-C3-O4 0°; O2-C3-C5-C6 -171°; C9-C10-C11-S12 68°; C10-C11-S12-C13 -100°; C11-S12-C13-N14 -23°; C3 on C5 axial; C11 on C10 axial,2.1
4,C1-O2-C3-O4 -1°; O2-C3-C5-C6 172°; C9-C10-C11-S12 -65°; C10-C11-S12-C13 83°; C11-S12-C13-N14 36°,16.0
5,C1-O2-C3-O4 0°; O2-C3-C5-C6 88°; C9-C10-C11-S12 64°; C10-C11-S12-C13 76°; C11-S12-C13-N14 10°,19.8

**COC(=O)[C@H]1CCCC[C@H]1NC(=O)c1cnc2conc2c1**

conformer,shape,relative energy (kJ/mol)
1,C1-O2-C3-O4 -1°; O2-C3-C5-C6 47°; C9-C10-N11-C12 -110°; C10-N11-C12-O13 0°; N11-C12-C14-C15 -157°; C3 on C5 axial; N11 on C10 equatorial; hydrogen bond N11-H···O4 2.14 Å,0.0
2,C1-O2-C3-O4 0°; O2-C3-C5-C6 49°; C9-C10-N11-C12 -130°; C10-N11-C12-O13 6°; N11-C12-C14-C15 -156°; C3 on C5 axial; N11 on C10 equatorial; hydrogen bond N11-H···O4 2.19 Å,0.2
3,C1-O2-C3-O4 0°; O2-C3-C5-C6 52°; C9-C10-N11-C12 -151°; C10-N11-C12-O13 13°; N11-C12-C14-C15 -153°; C3 on C5 axial; N11 on C10 equatorial; hydrogen bond N11-H···O4 2.27 Å,0.2
4,C1-O2-C3-O4 -1°; O2-C3-C5-C6 51°; C9-C10-N11-C12 -125°; C10-N11-C12-O13 4°; N11-C12-C14-C15 14°; C3 on C5 axial; N11 on C10 equatorial; hydrogen bond N11-H···O4 2.15 Å,2.7
5,C1-O2-C3-O4 -1°; O2-C3-C5-C6 136°; C9-C10-N11-C12 -80°; C10-N11-C12-O13 13°; N11-C12-C14-C15 -153°; C3 on C5 equatorial; N11 on C10 axial; hydrogen bond N11-H···O4 2.21 Å,3.6

**COC(=O)[C@H]1CCCC[C@@H]1NC(=O)c1cnc2conc2c1**

conformer,shape,relative energy (kJ/mol)
1,C1-O2-C3-O4 0°; O2-C3-C5-C6 58°; C9-C10-N11-C12 163°; C10-N11-C12-O13 3°; N11-C12-C14-C15 153°; C3 on C5 axial; N11 on C10 axial,0.0
2,C1-O2-C3-O4 1°; O2-C3-C5-C6 -166°; C9-C10-N11-C12 163°; C10-N11-C12-O13 2°; N11-C12-C14-C15 154°; C3 on C5 axial; N11 on C10 axial,2.0
3,C1-O2-C3-O4 1°; O2-C3-C5-C6 -169°; C9-C10-N11-C12 160°; C10-N11-C12-O13 2°; N11-C12-C14-C15 -25°; C3 on C5 axial; N11 on C10 axial,4.4
4,C1-O2-C3-O4 1°; O2-C3-C5-C6 -166°; C9-C10-N11-C12 87°; C10-N11-C12-O13 1°; N11-C12-C14-C15 25°; C3 on C5 axial; N11 on C10 axial,7.8

**COC(=O)[C@H]1CCCC[C@H]1Sc1cncc(OC(F)(F)F)n1**

conformer,shape,relative energy (kJ/mol)
1,C1-O2-C3-O4 -1°; O2-C3-C5-C6 111°; C9-C10-S11-C12 -161°; C10-S11-C12-C13 -174°; C15-C16-O17-C18 179°; C3 on C5 axial; S11 on C10 equatorial,0.0
2,C1-O2-C3-O4 1°; O2-C3-C5-C6 -154°; C9-C10-S11-C12 -84°; C10-S11-C12-C13 -177°; C15-C16-O17-C18 -175°; C3 on C5 axial; S11 on C10 equatorial,6.2
3,C1-O2-C3-O4 3°; O2-C3-C5-C6 -76°; C9-C10-S11-C12 -161°; C10-S11-C12-C13 -172°; C15-C16-O17-C18 -180°; C3 on C5 axial; S11 on C10 equatorial,6.4
4,C1-O2-C3-O4 -1°; O2-C3-C5-C6 116°; C9-C10-S11-C12 -163°; C10-S11-C12-C13 -173°; C15-C16-O17-C18 1°; C3 on C5 axial; S11 on C10 equatorial,9.1

**COC(=O)[C@H]1CCCC[C@@H]1Sc1cncc(OC(F)(F)F)n1**

conformer,shape,relative energy (kJ/mol)
1,C1-O2-C3-O4 -1°; O2-C3-C5-C6 113°; C9-C10-S11-C12 81°; C10-S11-C12-C13 178°; C15-C16-O17-C18 176°; C3 on C5 equatorial; S11 on C10 equatorial,0.0
2,C1-O2-C3-O4 2°; O2-C3-C5-C6 -72°; C9-C10-S11-C12 80°; C10-S11-C12-C13 -180°; C15-C16-O17-C18 175°; C3 on C5 equatorial; S11 on C10 equatorial,1.5
3,C1-O2-C3-O4 -1°; O2-C3-C5-C6 112°; C9-C10-S11-C12 79°; C10-S11-C12-C13 -178°; C15-C16-O17-C18 1°; C3 on C5 equatorial; S11 on C10 equatorial,9.1
4,C1-O2-C3-O4 2°; O2-C3-C5-C6 -75°; C9-C10-S11-C12 80°; C10-S11-C12-C13 -179°; C15-C16-O17-C18 -2°; C3 on C5 equatorial; S11 on C10 equatorial,10.6